# Calculated effects of one substituent (gas phase, 298.15 K, from a machine-learned potential, ±0.02 eV)

## Bond dissociation enthalpy

substituent	molecule	product	bond dissociation enthalpy (eV)
acetoxy	CC(=O)OCOC(=O)CO[N+](=O)[O-]	CC(=O)O[CH]OC(=O)CO[N+](=O)[O-] + [H]	4.408
H	COC(=O)CO[N+](=O)[O-]	[CH2]OC(=O)CO[N+](=O)[O-] + [H]	4.347
benzyl	O=C(CO[N+](=O)[O-])OCCc1ccccc1	O=C(CO[N+](=O)[O-])O[CH]Cc1ccccc1 + [H]	4.292
methoxycarbonyl	COC(=O)COC(=O)CO[N+](=O)[O-]	COC(=O)[CH]OC(=O)CO[N+](=O)[O-] + [H]	4.107
isopropyl	CC(C)COC(=O)CO[N+](=O)[O-]	CC(C)[CH]OC(=O)CO[N+](=O)[O-] + [H]	4.302
ethynyl	C#CCOC(=O)CO[N+](=O)[O-]	C#C[CH]OC(=O)CO[N+](=O)[O-] + [H]	3.824
vinyl	C=CCOC(=O)CO[N+](=O)[O-]	C=C[CH]OC(=O)CO[N+](=O)[O-] + [H]	3.658
formyl	O=CCOC(=O)CO[N+](=O)[O-]	O=C[CH]OC(=O)CO[N+](=O)[O-] + [H]	3.915

substituent	molecule	product	bond dissociation enthalpy (eV)
nitro	CC(C)c1cc([N+](=O)[O-])[nH]n1	CC(C)C1=N[N]C([N+](=O)[O-])=C1 + [H]	4.729
carboxy	CC(C)c1cc(C(=O)O)[nH]n1	CC(C)C1=N[N]C(C(=O)O)=C1 + [H]	4.747
acetoxy	CC(=O)Oc1cc(C(C)C)n[nH]1	CC(=O)OC1=CC(C(C)C)=N[N]1 + [H]	4.315
bromo	CC(C)c1cc(Br)[nH]n1	CC(C)C1=N[N]C(Br)=C1 + [H]	4.421
cyano	CC(C)c1cc(C#N)[nH]n1	CC(C)C1=N[N]C(C#N)=C1 + [H]	4.565
ethynyl	C#Cc1cc(C(C)C)n[nH]1	C#CC1=CC(C(C)C)=N[N]1 + [H]	4.444
phenyl	CC(C)c1cc(-c2ccccc2)[nH]n1	CC(C)C1=N[N]C(c2ccccc2)=C1 + [H]	4.254
amino	CC(C)c1cc(N)[nH]n1	CC(C)C1=N[N]C(N)=C1 + [H]	3.878
acetamido	CC(=O)Nc1cc(C(C)C)n[nH]1	CC(=O)NC1=CC(C(C)C)=N[N]1 + [H]	4.191
benzyl	CC(C)c1cc(Cc2ccccc2)[nH]n1	CC(C)C1=N[N]C(Cc2ccccc2)=C1 + [H]	4.451
dimethylamino	CC(C)c1cc(N(C)C)[nH]n1	CC(C)C1=N[N]C(N(C)C)=C1 + [H]	3.735
cyclopropyl	CC(C)c1cc(C2CC2)[nH]n1	CC(C)C1=N[N]C(C2CC2)=C1 + [H]	4.290

## Deprotonation enthalpy

substituent	molecule	product	deprotonation enthalpy (eV)
acetamido	CC(=O)NCNC(=O)NCCO	CC(=O)NC[N-]C(=O)NCCO	14.921
ethynyl	C#CCNC(=O)NCCO	C#CC[N-]C(=O)NCCO	14.979
nitro	O=C(NCCO)NC[N+](=O)[O-]	O=C([N-]C[N+](=O)[O-])NCCO	14.640
methylthio	CSCNC(=O)NCCO	CSC[N-]C(=O)NCCO	14.955
methoxy	COCNC(=O)NCCO	COC[N-]C(=O)NCCO	15.071
methyl	CCNC(=O)NCCO	CC[N-]C(=O)NCCO	15.228
tert-butyl	CC(C)(C)CNC(=O)NCCO	CC(C)(C)C[N-]C(=O)NCCO	15.137
methylsulfonyl	CS(=O)(=O)CNC(=O)NCCO	CS(=O)(=O)C[N-]C(=O)NCCO	14.629
fluoro	O=C(NCF)NCCO	O=C([N-]CF)NCCO	15.053
aminomethyl	NCCNC(=O)NCCO	NCC[N-]C(=O)NCCO	15.205
trifluoromethyl	O=C(NCCO)NCC(F)(F)F	O=C([N-]CC(F)(F)F)NCCO	14.730
formyl	O=CCNC(=O)NCCO	O=CC[N-]C(=O)NCCO	15.093